Tautomers (calculated, isolated molecules, 298.15 K, ±1.9 kJ/mol):

tautomer A	tautomer B	ΔH (A to B) (kJ/mol)	ΔG (A to B) (kJ/mol)
CC(O)=NCSC=C(O)O	CC(=O)NCSCC(=O)O	-126.8	-129.6
C=C(O)NCSC=C(O)O	CC(=O)NCSCC(=O)O	-182.2	-187.9
C=C(O)NCSCC(=O)O	CC(=O)NCSCC(=O)O	-99.7	-106.8
CC(O)=NCSCC(=O)O	CC(=O)NCSCC(=O)O	-53.6	-55.9
[N-]=[N+]=NCC=O	[N-]=[N+]=NC=CO	11.1	10.9
C=C(O)CC(=O)OCCC	CCCOC(=O)CC(C)=O	-39.8	-43.6
C=C(O)C=C(O)OCCC	CCCOC(=O)CC(C)=O	-125.8	-130.0
CCCOC(=O)C=C(C)O	CCCOC(=O)CC(C)=O	11.4	7.0
C=C(O)OCC=CC(O)=CCC	CCCC(=O)C=CCOC(C)=O	-150.9	-154.8
CCC=C(O)C=CCOC(C)=O	CCCC(=O)C=CCOC(C)=O	-36.0	-35.9
C=C(O)OCC=CC(=O)CCC	CCCC(=O)C=CCOC(C)=O	-108.1	-113.0
O=NC=C1NN=C(Cl)O1	ON=Cc1nnc(Cl)o1	-75.4	-78.2
ON=C=C1NN=C(Cl)O1	ON=Cc1nnc(Cl)o1	-179.4	-176.1
O=NCc1nnc(Cl)o1	ON=Cc1nnc(Cl)o1	-66.5	-64.9
COC(=O)C1CCN=C(O)C1	COC(=O)C1CCNC(=O)C1	-37.8	-39.2
COC(O)=C1CCN=C(O)C1	COC(=O)C1CCNC(=O)C1	-152.8	-152.0
COC(O)=C1CCNC(=O)C1	COC(=O)C1CCNC(=O)C1	-112.4	-110.7
COC(=O)C1C=C(O)NCC1	COC(=O)C1CCNC(=O)C1	-84.7	-85.8